Calculated tautomeric equilibria (isolated molecules, 298.15 K, ±0.6 kcal/mol):

tautomer A: tautomer B, ΔH (A to B) (kcal/mol), ΔG (A to B) (kcal/mol), B at equilibrium (%)
- CC(=O)OC=CCc1ccccc1: C=C(O)OC=CCc1ccccc1, 25.7, 26.2, <1